## Acidities of CC(=O)CSCC(C)=O, calculated (isolated molecules, 298.15 K, from a machine-learned potential, ±2 kJ/mol)

{"ion_formed": "CC(=O)[CH-]SCC(C)=O", "atom": "C", "deprotonation_enthalpy_kj_per_mol": 1456.2}
{"ion_formed": "[CH2-]C(=O)CSCC(C)=O", "atom": "C", "deprotonation_enthalpy_kj_per_mol": 1492.7}